**Reaction enthalpies from bond strengths, computed (gas phase, 298.15 K, bond dissociation enthalpies in kJ/mol, from a machine-learned potential, ±2 kJ/mol)**

C#CC(N)C(=O)NCOC + ClCl → C#CC(N)C(=O)NCOCCl + Cl: ΔH -131.3 kJ/mol
  broken: C-H in C#CC(N)C(=O)NCOC 406.5, Cl-Cl in ClCl 242.0
  formed: C-Cl in C#CC(N)C(=O)NCOCCl 348.7, H-Cl in Cl 431.1